**Electron affinities of radicals (calculated, gas phase, 298.15 K, machine-learned potential, ±0.02 eV)**

{"radical": "N[C](Br)C(=O)O", "anion": "N[C-](Br)C(=O)O", "electron_affinity_ev": 1.580}
{"radical": "NC(Br)C([O])=O", "anion": "NC(Br)C(=O)[O-]", "electron_affinity_ev": 4.087}
{"radical": "N[C](C(=O)O)C(F)F", "anion": "N[C-](C(=O)O)C(F)F", "electron_affinity_ev": 1.919}
{"radical": "NC(C([O])=O)C(F)F", "anion": "NC(C(=O)[O-])C(F)F", "electron_affinity_ev": 4.040}
{"radical": "N[C](C(=O)O)C1CO1", "anion": "N[C-](C(=O)O)C1CO1", "electron_affinity_ev": 1.313}
{"radical": "NC(C([O])=O)C1CO1", "anion": "NC(C(=O)[O-])C1CO1", "electron_affinity_ev": 3.787}
{"radical": "NC(C([O])=O)[N+](=O)[O-]", "anion": "NC(C(=O)[O-])[N+](=O)[O-]", "electron_affinity_ev": 4.363}
{"radical": "N[C](CO)C(=O)O", "anion": "N[C-](CO)C(=O)O", "electron_affinity_ev": 1.380}
{"radical": "N[C](Cl)C(=O)O", "anion": "N[C-](Cl)C(=O)O", "electron_affinity_ev": 1.470}
{"radical": "NC(Cl)C([O])=O", "anion": "NC(Cl)C(=O)[O-]", "electron_affinity_ev": 4.036}
{"radical": "N[C](F)C(=O)O", "anion": "N[C-](F)C(=O)O", "electron_affinity_ev": 1.230}
{"radical": "NC(F)C([O])=O", "anion": "NC(F)C(=O)[O-]", "electron_affinity_ev": 3.893}
{"radical": "N[C](N)C(=O)O", "anion": "N[C-](N)C(=O)O", "electron_affinity_ev": 0.831}
{"radical": "N[C](S)C(=O)O", "anion": "N[C-](S)C(=O)O", "electron_affinity_ev": 1.485}
{"radical": "NC([S])C(=O)O", "anion": "NC([S-])C(=O)O", "electron_affinity_ev": 2.960}
{"radical": "[O]C(=O)C(NF)C(F)F", "anion": "O=C([O-])C(NF)C(F)F", "electron_affinity_ev": 4.481}
{"radical": "[O]C(=O)C(NS)B(O)O", "anion": "O=C([O-])C(NS)B(O)O", "electron_affinity_ev": 4.435}
{"radical": "O=C(O)[C](NS)B(O)O", "anion": "O=C(O)[C-](NS)B(O)O", "electron_affinity_ev": 2.347}
{"radical": "O=C(O)C([N]S)B(O)O", "anion": "O=C(O)C([N-]S)B(O)O", "electron_affinity_ev": 1.857}
{"radical": "O=C(O)C(N[S])B(O)O", "anion": "O=C(O)C(N[S-])B(O)O", "electron_affinity_ev": 1.957}
{"radical": "[O]B(O)C(NS)C(=O)O", "anion": "O=C(O)C(NS)B([O-])O", "electron_affinity_ev": 3.811}